Conformers (calculated, gas phase, atoms numbered as in the SMILES, hydrogens last, ±0.1 kcal/mol)

**CC(C)N1C[C@]2(C)N[C@H](Br)O[C@@H]2S[C@@]1(N)C(C)(C)C[N+](=O)[O-]**

| conformer | shape | relative energy (kcal/mol) |
| --- | --- | --- |
| 1 | C1-C2-N4-C5 -75°; S13-C14-N15-H38 -64°; S13-C14-C16-C17 -44°; C14-C16-C19-N20 -151°; C16-C19-N20-O21 -83°; C2 on N4 equatorial; C7 on C6 axial; N8 on C6 equatorial; O11 on C12 axial; N15 on C14 axial; C16 on C14 equatorial | 0.00 |
| 2 | C1-C2-N4-C5 -83°; S13-C14-N15-H38 -55°; S13-C14-C16-C17 178°; C14-C16-C19-N20 161°; C16-C19-N20-O21 -99° | 0.42 |
| 3 | C1-C2-N4-C5 42°; S13-C14-N15-H38 178°; S13-C14-C16-C17 179°; C14-C16-C19-N20 165°; C16-C19-N20-O21 -94° | 3.29 |
| 4 | C1-C2-N4-C5 -44°; S13-C14-N15-H38 172°; S13-C14-C16-C17 -163°; C14-C16-C19-N20 -159°; C16-C19-N20-O21 -80° | 4.32 |
| 5 | C1-C2-N4-C5 -74°; S13-C14-N15-H38 44°; S13-C14-C16-C17 68°; C14-C16-C19-N20 71°; C16-C19-N20-O21 -99°; hydrogen bond N8-H···N15 2.14 Å; hydrogen bond N15-H···O21 2.12 Å | 6.57 |

**CC(C)N1C[C@H]2CCCS[C@@H]2C[C@H]1B(O)O**

| conformer | shape | relative energy (kcal/mol) |
| --- | --- | --- |
| 1 | C1-C2-N4-C5 -150°; C12-C13-B14-O15 -34°; C13-B14-O15-H37 -177°; C13-B14-O16-H38 -3°; C2 on N4 axial; C7 on C6 equatorial; S10 on C11 equatorial; B14 on C13 axial; C5 on C6 equatorial; C12 on C11 equatorial; hydrogen bond O16-H···N4 2.13 Å | 0.00 |
| 2 | C1-C2-N4-C5 166°; C12-C13-B14-O15 -99°; C13-B14-O15-H37 176°; C13-B14-O16-H38 4°; C2 on N4 equatorial; C7 on C6 equatorial; S10 on C11 equatorial; B14 on C13 axial; C5 on C6 equatorial; C12 on C11 equatorial | 4.61 |
| 3 | C1-C2-N4-C5 -166°; C12-C13-B14-O15 136°; C13-B14-O15-H37 177°; C13-B14-O16-H38 -177°; C2 on N4 equatorial; C7 on C6 equatorial; S10 on C11 equatorial; B14 on C13 axial; C5 on C6 equatorial; C12 on C11 equatorial | 5.97 |
| 4 | C1-C2-N4-C5 -53°; C12-C13-B14-O15 71°; C13-B14-O15-H37 -179°; C13-B14-O16-H38 176° | 11.66 |

**CC(C)N1C[C@H]2NC[C@](NN)(C(=O)O)[C@]2(Cl)C1**

| conformer | shape | relative energy (kcal/mol) |
| --- | --- | --- |
| 1 | C1-C2-N4-C5 170°; C8-C9-N10-N11 171°; C9-N10-N11-H32 161°; C8-C9-C12-O13 -24°; C9-C12-O14-H34 -3° | 0.00 |
| 2 | C1-C2-N4-C5 -63°; C8-C9-N10-N11 168°; C9-N10-N11-H32 162°; C8-C9-C12-O13 -20°; C9-C12-O14-H34 -4° | 1.17 |
| 3 | C1-C2-N4-C5 -69°; C8-C9-N10-N11 167°; C9-N10-N11-H32 76°; C8-C9-C12-O13 -86°; C9-C12-O14-H34 5° | 2.67 |
| 4 | C1-C2-N4-C5 60°; C8-C9-N10-N11 175°; C9-N10-N11-H32 162°; C8-C9-C12-O13 -22°; C9-C12-O14-H34 -1° | 5.52 |

**CC(C)N1C[C@H]2NC[C@@](NN)(C(=O)O)[C@]2(Cl)C1**

| conformer | shape | relative energy (kcal/mol) |
| --- | --- | --- |
| 1 | C1-C2-N4-C5 178°; C8-C9-N10-N11 65°; C9-N10-N11-H32 29°; C8-C9-C12-O13 -18°; C9-C12-O14-H34 177° | 0.00 |
| 2 | C1-C2-N4-C5 178°; C8-C9-N10-N11 172°; C9-N10-N11-H32 92°; C8-C9-C12-O13 166°; C9-C12-O14-H34 -174°; hydrogen bond N11-H···O13 2.11 Å | 0.88 |
| 3 | C1-C2-N4-C5 162°; C8-C9-N10-N11 67°; C9-N10-N11-H32 -83°; C8-C9-C12-O13 -172°; C9-C12-O14-H34 179° | 1.36 |
| 4 | C1-C2-N4-C5 50°; C8-C9-N10-N11 174°; C9-N10-N11-H32 -86°; C8-C9-C12-O13 -32°; C9-C12-O14-H34 178° | 1.50 |
| 5 | C1-C2-N4-C5 49°; C8-C9-N10-N11 68°; C9-N10-N11-H32 89°; C8-C9-C12-O13 -2°; C9-C12-O14-H34 -179° | 1.84 |